# Bond dissociation enthalpies of C=CCSC=CC(=O)O, computed (gas phase, 298.15 K, machine-learned potential, ±0.02 eV)

| bond | radicals formed | bond dissociation enthalpy (eV) |
| --- | --- | --- |
| C-H | C=CCSC=[C]C(=O)O + [H] (hydrogen atom) | 4.899 |
| C-H | [CH]=CCSC=CC(=O)O + [H] (hydrogen atom) | 4.840 |
| O-H | C=CCSC=CC([O])=O + [H] (hydrogen atom) | 4.746 |
| C-O | C=CCSC=C[C]=O + [OH] (hydroxyl radical) | 4.701 |
| C-H | C=[C]CSC=CC(=O)O + [H] (hydrogen atom) | 4.688 |
| C-C | [CH]=CSCC=C + O=[C]O | 4.622 |
| C-H | C=CCS[C]=CC(=O)O + [H] (hydrogen atom) | 4.585 |
| C-C | [CH]=C (vinyl radical) + [CH2]SC=CC(=O)O | 4.107 |
| C-S | C=CC[S] + [CH]=CC(=O)O | 3.902 |
| C-H | C=C[CH]SC=CC(=O)O + [H] (hydrogen atom) | 3.672 |
| C-S | [CH2]C=C (allyl radical) + O=C(O)C=C[S] | 2.465 |